Computed positions (Å), a relaxed molecule. Atoms in the order of the SMILES, hydrogens last

C[C@@H](C=O)c1ccncc1

atom x y z
C1 -0.33 2.18 -0.47
C2 -0.95 0.90 0.08
C3 -2.06 0.39 -0.82
O4 -2.38 0.90 -1.86
C5 0.06 -0.20 0.26
C6 0.39 -0.69 1.52
C7 1.34 -1.70 1.63
N8 1.96 -2.25 0.59
C9 1.63 -1.78 -0.62
C10 0.70 -0.78 -0.83
H11 -1.08 2.96 -0.58
H12 0.45 2.54 0.21
H13 0.11 2.01 -1.45
H14 -1.41 1.10 1.05
H15 -2.57 -0.52 -0.46
H16 -0.08 -0.29 2.41
H17 1.61 -2.09 2.61
H18 2.14 -2.24 -1.46
H19 0.48 -0.45 -1.84

Bonds of each atom but hydrogen, with their lengths:
C1: C2 1.52, H11 1.09, H12 1.10, H13 1.09
C2: C1 1.52, C3 1.52, C5 1.50, H14 1.09
C3: C2 1.52, O4 1.20, H15 1.10
O4: C3 1.20
C5: C2 1.50, C6 1.39, C10 1.39
C6: C5 1.39, C7 1.39, H16 1.08
C7: C6 1.39, N8 1.33, H17 1.09
N8: C7 1.33, C9 1.34
C9: N8 1.34, C10 1.38, H18 1.09
C10: C5 1.39, C9 1.38, H19 1.09

Double bond: C3=O4
Aromatic bonds: C5:C6, C5:C10, C6:C7, C7:N8, N8:C9, C9:C10

Angles: C1–C2–C3 111°, C1–C2–C5 113°, C3–C2–C5 108°, C2–C3–O4 124°, C2–C5–C6 122°, C2–C5–C10 121°, C6–C5–C10 117°, C5–C6–C7 119°, C6–C7–N8 124°, C7–N8–C9 117°, N8–C9–C10 124°, C5–C10–C9 120°